Calculated bond lengths and angles (isolated molecules, atoms numbered as in the SMILES, hydrogens last):

C[Si](C)(C)CC(=O)O/N=C\Cc1ccccc1:

bond: length (Å)
C1-Si2: 1.863
Si2-C3: 1.866
Si2-C4: 1.863
Si2-C5: 1.902
C5-C6: 1.484
C6=O7: 1.201
C6-O8: 1.378
O8-N9: 1.413
N9=C10: 1.276
C10-C11: 1.503
C11-C12: 1.514
C12:C13: 1.394
C13:C14: 1.391
C14:C15: 1.391
C15:C16: 1.391
C16:C17: 1.390
C17:C12: 1.395
C1-H18: 1.090
C1-H19: 1.092
C1-H20: 1.092
C3-H21: 1.091
C3-H22: 1.091
C3-H23: 1.091
C4-H24: 1.091
C4-H25: 1.091
C4-H26: 1.091
C5-H27: 1.087
C5-H28: 1.090
C10-H29: 1.083
C11-H30: 1.089
C11-H31: 1.088
C13-H32: 1.081
C14-H33: 1.081
C15-H34: 1.081
C16-H35: 1.081
C17-H36: 1.083

angle: value (degrees)
C1-Si2-C3: 110.3
C1-Si2-C4: 110.2
C1-Si2-C5: 110.8
C3-Si2-C4: 111.1
C3-Si2-C5: 106.3
C4-Si2-C5: 108.0
Si2-C5-C6: 111.8
C5-C6-O7: 125.5
C5-C6-O8: 118.8
O7-C6-O8: 115.6
C6-O8-N9: 115.5
O8-N9-C10: 109.3
N9-C10-C11: 126.7
C10-C11-C12: 110.4

CC(C)c1cnc(C(C)C)cn1:

bond: length (Å)
C1-C2: 1.527
C2-C3: 1.527
C2-C4: 1.506
C4:C5: 1.394
C5:N6: 1.331
N6:C7: 1.336
C7-C8: 1.506
C8-C9: 1.527
C8-C10: 1.527
C7:C11: 1.395
C11:N12: 1.331
N12:C4: 1.336
C1-H13: 1.090
C1-H14: 1.089
C1-H15: 1.090
C2-H16: 1.093
C3-H17: 1.090
C3-H18: 1.090
C3-H19: 1.089
C5-H20: 1.083
C8-H21: 1.093
C9-H22: 1.090
C9-H23: 1.090
C9-H24: 1.089
C10-H25: 1.090
C10-H26: 1.090
C10-H27: 1.089
C11-H28: 1.083

angle: value (degrees)
C1-C2-C3: 110.8
C1-C2-C4: 110.4
C3-C2-C4: 110.4
C2-C4-C5: 122.1
C2-C4-N12: 117.7
C5-C4-N12: 120.2
C4-C5-N6: 123.0
C5-N6-C7: 116.8
N6-C7-C8: 117.7
N6-C7-C11: 120.2
C8-C7-C11: 122.1
C7-C8-C9: 110.4
C7-C8-C10: 110.5
C9-C8-C10: 110.8

OB(O)c1c[nH]c(/C=C/Cc2ccncc2)c1:

bond: length (Å)
O1-B2: 1.370
B2-O3: 1.364
B2-C4: 1.544
C4:C5: 1.382
C5:N6: 1.361
N6:C7: 1.376
C7-C8: 1.446
C8=C9: 1.340
C9-C10: 1.498
C10-C11: 1.509
C11:C12: 1.390
C12:C13: 1.391
C13:N14: 1.334
N14:C15: 1.337
C15:C16: 1.388
C7:C17: 1.378
C17:C4: 1.429
C16:C11: 1.393
O1-H18: 0.957
O3-H19: 0.959
C5-H20: 1.076
N6-H21: 1.003
C8-H22: 1.084
C9-H23: 1.086
C10-H24: 1.092
C10-H25: 1.092
C12-H26: 1.082
C13-H27: 1.083
C15-H28: 1.082
C16-H29: 1.082
C17-H30: 1.079

angle: value (degrees)
O1-B2-O3: 117.5
O1-B2-C4: 123.6
O3-B2-C4: 118.9
B2-C4-C5: 125.0
B2-C4-C17: 129.5
C5-C4-C17: 105.5
C4-C5-N6: 109.0
C5-N6-C7: 110.0
N6-C7-C8: 123.9
N6-C7-C17: 106.7
C8-C7-C17: 129.4
C7-C8-C9: 126.6
C8-C9-C10: 123.8
C9-C10-C11: 112.5